# Geometry, calculated (gas phase, Å, at the energy minimum)

## O=C(O)/C=C/[C@H]1CO1, C5H6O3

Rotational constants (GHz): 5.985, 0.978, 0.889

14
O=C(O)/C=C/[C@H]1CO1
H -1.659 0.106 0.456
H -1.456 -1.702 -1.322
O -0.736 1.259 2.516
C -0.695 -0.216 0.079
O 0.600 -1.363 -1.682
C -0.108 -0.360 -2.409
H 1.383 -0.238 0.451
H 0.315 0.634 -2.341
C 0.287 0.845 2.032
H -0.478 -0.670 -3.377
C 0.403 0.078 0.776
O 1.493 1.042 2.603
H 1.327 1.544 3.410
C -0.675 -0.960 -1.193

## O=C(O)/C=C\[C@H]1CO1, C5H6O3

Rotational constants (GHz): 6.153, 1.044, 0.948

14
O=C(O)/C=C\[C@H]1CO1
H -0.987 -1.166 2.479
C 0.453 -0.763 0.202
C 0.030 0.528 -1.879
O 0.696 0.125 2.457
H -0.013 1.201 -3.618
H -1.338 0.604 2.836
C -0.699 -0.128 2.361
C 0.066 0.273 1.173
C 0.449 -0.672 -1.133
H 0.776 -1.509 -1.732
H 0.784 -1.691 0.654
H -0.025 1.288 0.822
O 0.287 0.386 -3.197
O -0.479 1.524 -1.426

## CSCC(=O)COC(C)=O, C6H10O3S

Rotational constants (GHz): 2.984, 0.514, 0.503

20
CSCC(=O)COC(C)=O
H 1.027 2.318 -0.984
H 0.733 -4.130 -0.414
C -1.128 2.598 2.013
H 1.798 -0.049 -0.998
C 0.401 -2.164 -1.163
H -1.883 3.157 1.465
H -1.405 1.548 2.052
H -0.280 -4.038 -1.882
S 0.491 2.821 1.257
C -0.081 0.624 -0.231
H -0.729 2.574 -0.811
C 1.169 -0.233 -0.127
C -0.044 -3.573 -0.931
O 0.849 -1.605 -0.014
C 0.151 2.107 -0.372
H -1.052 2.991 3.024
H 1.714 0.037 0.775
O -1.190 0.154 -0.152
H -0.927 -3.560 -0.295
O 0.384 -1.577 -2.212

## NC[C@H]1NCc2nscc2[C@@H]1Cl, C7H10ClN3S

Rotational constants (GHz): 1.242, 0.513, 0.375

22
NC[C@H]1NCc2nscc2[C@@H]1Cl
H -1.636 -1.411 3.348
C -0.019 -0.285 0.694
S 1.456 1.427 -3.612
H 0.098 1.856 0.601
C -0.450 -0.248 2.149
H 2.400 2.535 -1.634
C 0.683 1.001 0.266
C -0.884 -0.820 -1.502
H -1.790 -0.829 -2.105
H 0.414 -0.022 2.778
H -1.810 -1.098 0.304
C 0.852 1.022 -1.220
Cl 2.274 1.156 1.089
H -0.432 -1.820 -1.555
C 0.089 0.170 -2.065
H -1.174 0.560 2.262
C 1.685 1.804 -1.974
H 0.689 -1.119 0.548
N -1.117 -1.505 2.487
N -1.203 -0.418 -0.139
N 0.306 0.279 -3.360
H -0.433 -2.236 2.639

## CC(C)(C)[C@H](N)C(=O)NCF, C7H15FN2O

Rotational constants (GHz): 2.048, 0.617, 0.574

26
CC(C)(C)[C@H](N)C(=O)NCF
C -1.440 1.293 1.110
H 0.366 1.730 -0.749
C 0.283 0.648 -0.601
H -1.092 -1.757 -0.481
H -1.334 2.342 0.832
N 0.560 -0.117 -1.820
H -1.973 1.721 -1.589
N 1.909 -0.918 0.317
C -1.154 0.380 -0.081
O 1.616 1.085 1.350
H -2.464 1.133 1.449
H -2.117 0.005 -2.014
C -1.342 -1.078 0.333
H -3.164 0.695 -0.791
F 4.208 -1.021 0.519
C -2.151 0.720 -1.192
H 1.656 -1.439 -0.508
H -0.723 -1.330 1.194
H 2.952 -0.785 2.066
H -0.170 0.033 -2.501
H -0.764 1.101 1.940
C 1.336 0.316 0.452
H 2.977 -2.401 1.270
H -2.383 -1.246 0.611
C 2.992 -1.324 1.126
H 1.418 0.215 -2.243

## CC(=O)O/C=C/CC(F)(F)F, C6H7F3O2

Rotational constants (GHz): 3.186, 0.377, 0.367

18
CC(=O)O/C=C/CC(F)(F)F
C -2.313 -0.052 2.281
C -0.170 0.243 1.038
O 1.368 -1.412 -2.241
F -2.338 1.239 2.639
H 2.530 0.200 -3.862
F -3.055 -0.172 1.178
H 0.164 -1.368 -0.328
H 2.878 1.297 -2.500
C -0.902 -0.545 2.075
C 2.104 0.742 -3.026
H -0.007 1.299 1.207
C 0.277 -0.325 -0.075
C 1.452 -0.225 -2.091
H -0.965 -1.596 1.799
F -2.925 -0.744 3.250
H 1.366 1.459 -3.379
H -0.409 -0.477 3.045
O 0.944 0.436 -1.009